**Conformers (computed, gas phase, atoms numbered as in the SMILES, hydrogens last, machine-learned potential, ±0.1 kcal/mol)**

CO[C@@H]1CC[C@@](CNc2nnno2)(C(=O)O)O1

{"conformer": "1", "shape": "C1-O2-C3-C4 -172°; C5-C6-C7-N8 179°; C6-C7-N8-C9 91°; C7-N8-C9-N10 -164°; C5-C6-C14-O15 -113°; hydrogen bond N8-H···O15 2.30 Å", "delta_e_kcal_per_mol": 0.00}
{"conformer": "2", "shape": "C1-O2-C3-C4 -171°; C5-C6-C7-N8 -58°; C6-C7-N8-C9 138°; C7-N8-C9-N10 7°; C5-C6-C14-O15 -113°; hydrogen bond N8-H···O2 2.04 Å", "delta_e_kcal_per_mol": 0.34}
{"conformer": "3", "shape": "C1-O2-C3-C4 -172°; C5-C6-C7-N8 -62°; C6-C7-N8-C9 105°; C7-N8-C9-N10 13°; C5-C6-C14-O15 88°", "delta_e_kcal_per_mol": 0.51}
{"conformer": "4", "shape": "C1-O2-C3-C4 -172°; C5-C6-C7-N8 -58°; C6-C7-N8-C9 -176°; C7-N8-C9-N10 168°; C5-C6-C14-O15 85°; hydrogen bond N8-H···O2 2.01 Å", "delta_e_kcal_per_mol": 1.02}

CO[C@@H]1CC[C@](CNc2nnno2)(C(=O)O)O1

{"conformer": "1", "shape": "C1-O2-C3-C4 -172°; C5-C6-C7-N8 -57°; C6-C7-N8-C9 99°; C7-N8-C9-N10 8°; C5-C6-C14-O15 93°; hydrogen bond N8-H···O15 2.15 Å; hydrogen bond O16-H···O2 1.78 Å", "delta_e_kcal_per_mol": 0.00}
{"conformer": "2", "shape": "C1-O2-C3-C4 177°; C5-C6-C7-N8 -63°; C6-C7-N8-C9 102°; C7-N8-C9-N10 2°; C5-C6-C14-O15 111°; hydrogen bond N8-H···O15 2.25 Å", "delta_e_kcal_per_mol": 0.64}
{"conformer": "3", "shape": "C1-O2-C3-C4 -173°; C5-C6-C7-N8 -180°; C6-C7-N8-C9 -81°; C7-N8-C9-N10 158°; C5-C6-C14-O15 95°; hydrogen bond O16-H···O2 1.77 Å", "delta_e_kcal_per_mol": 1.55}
{"conformer": "4", "shape": "C1-O2-C3-C4 -173°; C5-C6-C7-N8 -56°; C6-C7-N8-C9 97°; C7-N8-C9-N10 -167°; C5-C6-C14-O15 93°; hydrogen bond N8-H···O15 2.16 Å; hydrogen bond O16-H···O2 1.78 Å", "delta_e_kcal_per_mol": 1.56}
{"conformer": "5", "shape": "C1-O2-C3-C4 -176°; C5-C6-C7-N8 61°; C6-C7-N8-C9 -152°; C7-N8-C9-N10 13°; C5-C6-C14-O15 33°", "delta_e_kcal_per_mol": 2.72}

N[C@@H](CCO)Oc1nc(O)ns1

{"conformer": "1", "shape": "H13-N1-C2-C3 174°; N1-C2-C3-C4 39°; C2-C3-C4-O5 46°; C3-C4-O5-H20 39°; N1-C2-O6-C7 67°", "delta_e_kcal_per_mol": 0.00}
{"conformer": "2", "shape": "H13-N1-C2-C3 178°; N1-C2-C3-C4 -65°; C2-C3-C4-O5 70°; C3-C4-O5-H20 -53°; N1-C2-O6-C7 156°; hydrogen bond O5-H···N1 2.11 Å", "delta_e_kcal_per_mol": 0.24}
{"conformer": "3", "shape": "H13-N1-C2-C3 172°; N1-C2-C3-C4 -74°; C2-C3-C4-O5 -62°; C3-C4-O5-H20 -71°; N1-C2-O6-C7 -59°", "delta_e_kcal_per_mol": 1.15}
{"conformer": "4", "shape": "H13-N1-C2-C3 175°; N1-C2-C3-C4 -177°; C2-C3-C4-O5 59°; C3-C4-O5-H20 70°; N1-C2-O6-C7 -58°", "delta_e_kcal_per_mol": 1.27}
{"conformer": "5", "shape": "H13-N1-C2-C3 178°; N1-C2-C3-C4 -64°; C2-C3-C4-O5 -172°; C3-C4-O5-H20 -70°; N1-C2-O6-C7 69°", "delta_e_kcal_per_mol": 2.18}

C=C[C@@H](CO)O/C=C/CO

{"conformer": "1", "shape": "C1-C2-C3-C4 124°; C2-C3-C4-O5 61°; C3-C4-O5-H17 58°; C2-C3-O6-C7 67°; C3-O6-C7-C8 174°", "delta_e_kcal_per_mol": 0.00}
{"conformer": "2", "shape": "C1-C2-C3-C4 17°; C2-C3-C4-O5 -180°; C3-C4-O5-H17 -55°; C2-C3-O6-C7 79°; C3-O6-C7-C8 -1°", "delta_e_kcal_per_mol": 0.30}
{"conformer": "3", "shape": "C1-C2-C3-C4 118°; C2-C3-C4-O5 -180°; C3-C4-O5-H17 -52°; C2-C3-O6-C7 71°; C3-O6-C7-C8 177°", "delta_e_kcal_per_mol": 0.67}
{"conformer": "4", "shape": "C1-C2-C3-C4 96°; C2-C3-C4-O5 -64°; C3-C4-O5-H17 58°; C2-C3-O6-C7 73°; C3-O6-C7-C8 0°", "delta_e_kcal_per_mol": 0.85}
{"conformer": "5", "shape": "C1-C2-C3-C4 95°; C2-C3-C4-O5 -64°; C3-C4-O5-H17 58°; C2-C3-O6-C7 74°; C3-O6-C7-C8 0°", "delta_e_kcal_per_mol": 1.14}